## Isomers (computed, gas phase, 298.15 K)

### C6H7ClO (±0.18 kcal/mol)

isomer            ΔH relative to the lowest isomer listed (kcal/mol)
C=C/C=C(\C=O)CCl  2.5
C=C/C=C(/C=O)CCl  0.0

### C11H10N2O3 (±0.3 kcal/mol)

isomer                                     ΔH relative to the lowest isomer listed (kcal/mol)
O=[N+]([O-])c1ccc(/C=C\C=N/[C@@H]2CO2)cc1  7.6
O=[N+]([O-])c1ccc(/C=C/C=N/[C@@H]2CO2)cc1  0.0
O=[N+]([O-])c1ccc(/C=C/C=N\[C@@H]2CO2)cc1  3.7
O=[N+]([O-])c1ccc(/C=C\C=N\[C@@H]2CO2)cc1  3.1

### C12H21ClN2O4 (±0.3 kcal/mol)

isomer                                             ΔH relative to the lowest isomer listed (kcal/mol)
C[C@@]1(Cl)CC[C@@H](C(N)=O)[C@@](NCCO)(C(=O)CO)C1  5.1
C[C@@]1(Cl)CC[C@H](C(N)=O)[C@@](NCCO)(C(=O)CO)C1   0.0
C[C@@]1(Cl)CC[C@H](C(N)=O)[C@](NCCO)(C(=O)CO)C1    1.6
C[C@@]1(Cl)CC[C@@H](C(N)=O)[C@](NCCO)(C(=O)CO)C1   4.4

### C15H19ClN2O3 (±0.3 kcal/mol)

isomer                                                   ΔH relative to the lowest isomer listed (kcal/mol)
CC(=O)N[C@@H]1CO[C@@H](N[C@H](C)c2ccccc2)[C@]1(Cl)C=O    0.0
CC(=O)N[C@@H]1CO[C@H](N[C@@H](C)c2ccccc2)[C@@]1(Cl)C=O   1.0
CC(=O)N[C@@H]1CO[C@@H](N[C@@H](C)c2ccccc2)[C@@]1(Cl)C=O  2.8

### C8H10N4OS (±0.6 kcal/mol)

isomer                      ΔH relative to the lowest isomer listed (kcal/mol)
O=C(Nc1ccnnn1)[C@@H]1CCSC1  2.7
O=C(Nc1cnncc1S)NC1CC1       5.4
COc1c(S)cc2[nH]cnc2c1NN     0.0

### C6H9FO (±0.18 kcal/mol)

isomer        ΔH relative to the lowest isomer listed (kcal/mol)
C=CC/C=C\OCF  0.0
C=CC/C=C/OCF  0.1